**Calculated vibrations (isolated molecules, harmonic)**

**C[Si](C)(C)C[Si](C)(C)c1nnns1, C7H17N3SSi2**

Vibrational wavenumbers, cm⁻¹: 28, 35, 44, 84, 105, 111, 147, 156, 159, 165, 173, 178, 195, 199, 204, 207, 221, 236, 252, 271, 333, 382, 557, 576, 605, 612, 642, 668, 676, 689, 698, 703, 704, 719, 748, 761, 773, 782, 808, 835, 859, 865, 867, 888, 917, 997, 1018, 1080, 1089, 1265, 1289, 1290, 1292, 1295, 1300, 1384, 1394, 1456, 1458, 1459, 1461, 1462, 1467, 1470, 1472, 1475, 1479, 3011, 3024, 3026, 3026, 3027, 3030, 3066, 3103, 3106, 3106, 3109, 3111, 3112, 3113, 3113, 3117, 3122
Zero-point energy: 613 kJ/mol
Entropy at 298.15 K (vibrations below 60 cm^-1 counted as 60): 580.2 J/(mol K)
Rotational constants (GHz): 0.767, 0.387, 0.330

**C1C[C@@H]2CC[C@@H]3COCOC[C@@]23N1, C10H17NO2**

Vibrational wavenumbers, cm⁻¹: 98, 110, 171, 200, 219, 251, 287, 331, 354, 422, 430, 446, 513, 550, 576, 598, 634, 702, 744, 831, 863, 904, 911, 929, 941, 953, 960, 966, 986, 1022, 1043, 1066, 1073, 1089, 1098, 1116, 1132, 1148, 1178, 1190, 1209, 1230, 1233, 1243, 1253, 1285, 1301, 1307, 1313, 1324, 1341, 1349, 1355, 1366, 1366, 1386, 1400, 1420, 1437, 1454, 1489, 1494, 1497, 1505, 1512, 1518, 1530, 2963, 2985, 2993, 3010, 3022, 3037, 3046, 3051, 3054, 3090, 3093, 3093, 3104, 3110, 3113, 3133, 3532
Zero-point energy: 709 kJ/mol
Entropy at 298.15 K (vibrations below 60 cm^-1 counted as 60): 415.3 J/(mol K)
Rotational constants (GHz): 1.313, 0.769, 0.632

**C1C[C@@H]2CC[C@H]3COCOC[C@@]23N1, C10H17NO2**

Vibrational wavenumbers, cm⁻¹: 69, 122, 188, 201, 225, 264, 273, 315, 346, 384, 444, 462, 524, 552, 572, 604, 654, 691, 753, 833, 860, 895, 900, 924, 930, 955, 964, 971, 988, 1000, 1035, 1059, 1068, 1092, 1107, 1115, 1149, 1170, 1178, 1189, 1191, 1212, 1227, 1239, 1259, 1282, 1306, 1314, 1316, 1325, 1331, 1342, 1353, 1360, 1376, 1380, 1395, 1414, 1441, 1446, 1489, 1491, 1501, 1502, 1512, 1527, 1530, 2960, 3022, 3022, 3024, 3030, 3036, 3038, 3046, 3052, 3076, 3084, 3089, 3091, 3093, 3102, 3112, 3526
Zero-point energy: 709 kJ/mol
Entropy at 298.15 K (vibrations below 60 cm^-1 counted as 60): 417.0 J/(mol K)
Rotational constants (GHz): 1.370, 0.748, 0.581

**O=C(O)COC(=O)NCS, C4H7NO4S**

Vibrational wavenumbers, cm⁻¹: 37, 44, 50, 90, 115, 226, 286, 293, 343, 353, 438, 498, 545, 562, 638, 664, 690, 716, 784, 810, 882, 933, 1051, 1081, 1082, 1163, 1196, 1259, 1300, 1307, 1335, 1345, 1441, 1466, 1470, 1546, 1800, 1845, 2701, 3093, 3106, 3153, 3173, 3627, 3776
Zero-point energy: 325 kJ/mol
Entropy at 298.15 K (vibrations below 60 cm^-1 counted as 60): 436.2 J/(mol K)
Rotational constants (GHz): 2.233, 0.604, 0.527